## Vibrations of C(=C/C1CC1)/CC1CCC1, C10H16 (computed, isolated molecules, harmonic)

Harmonic vibrations (cm^-1): 26, 54, 64, 127, 148, 220, 264, 310, 394, 402, 520, 573, 633, 738, 774, 776, 801, 829, 856, 893, 911, 920, 938, 960, 966, 985, 992, 1007, 1051, 1063, 1075, 1113, 1127, 1130, 1196, 1200, 1204, 1216, 1234, 1256, 1260, 1268, 1275, 1287, 1298, 1324, 1352, 1388, 1462, 1474, 1481, 1489, 1495, 1512, 1517, 1711, 3026, 3039, 3049, 3053, 3066, 3077, 3110, 3116, 3126, 3130, 3144, 3148, 3153, 3189, 3230, 3244
Zero-point energy: 147.9 kcal/mol
Entropy at 298.15 K (vibrations below 60 cm^-1 counted as 60): 424.3 J/(mol K)
Rotational constants (GHz): 2.662, 0.637, 0.569